Geometry and vibrations of C#Cc1nccc(/C=N\O)n1, C7H5N3O (calculated, gas phase, Å, at the energy minimum)

Harmonic vibrations (cm^-1): 74, 110, 127, 175, 222, 317, 360, 423, 502, 505, 522, 548, 669, 677, 704, 736, 798, 816, 832, 845, 892, 970, 1009, 1011, 1037, 1119, 1216, 1247, 1307, 1375, 1400, 1473, 1545, 1597, 1618, 1637, 2184, 3188, 3189, 3219, 3356, 3461
Zero-point energy: 3.038 eV
Entropy at 298.15 K (vibrations below 60 cm^-1 counted as 60): 394.3 J/(mol K)
Rotational constants (GHz): 1.695, 0.942, 0.606

16
C#Cc1nccc(/C=N\O)n1
C -1.70 3.02 -1.36
C -1.26 2.13 -0.67
C -0.74 1.06 0.13
N -1.04 1.07 1.43
C -0.53 0.07 2.15
C 0.25 -0.93 1.60
C 0.51 -0.86 0.23
C 1.33 -1.87 -0.43
N 1.68 -1.96 -1.66
O 1.25 -1.00 -2.53
N 0.01 0.15 -0.50
H -2.08 3.81 -1.96
H -0.77 0.07 3.21
H 0.65 -1.74 2.20
H 1.72 -2.67 0.19
H 0.70 -0.36 -2.03